Distorted molecules: calculated positions (Å), relaxed positions (Å), forces (meV/Å, ±9) and work on the way back, half of force times distance (meV); atoms in the order of the SMILES, hydrogens last

C=C/C=C(\B(O)O)C(=O)c1ccc(OC)cc1:

30
positions, relaxed positions, forces, work
C -3.281 2.256 1.220 -3.277 2.263 1.211 777 280 -388 4
C -3.171 0.932 1.164 -3.178 0.928 1.146 1115 113 -1012 5
C -2.106 0.305 0.361 -2.121 0.294 0.380 -1414 1362 1115 14
C -1.959 -0.996 0.196 -1.931 -1.036 0.205 645 -2692 -532 60
B -2.891 -2.191 0.767 -2.881 -2.173 0.753 527 444 -927 13
O -3.641 -1.958 1.869 -3.641 -1.946 1.865 59 295 102 2
O -2.946 -3.403 0.137 -2.944 -3.381 0.148 -1730 566 2707 19
C -0.851 -1.470 -0.735 -0.842 -1.462 -0.717 -89 1929 1665 22
O -1.004 -2.442 -1.418 -0.998 -2.446 -1.439 -233 -1683 -1327 17
C 0.436 -0.727 -0.766 0.442 -0.718 -0.776 821 357 -709 8
C 1.229 -0.799 -1.963 1.204 -0.797 -1.950 -1267 -357 879 21
C 2.447 -0.182 -2.051 2.425 -0.164 -2.041 -426 -98 -65 3
C 2.935 0.521 -0.946 2.929 0.545 -0.944 471 639 355 7
O 4.142 1.108 -1.134 4.138 1.124 -1.128 285 414 410 4
C 4.688 1.858 -0.032 4.682 1.845 -0.037 -807 394 -1109 3
C 2.214 0.634 0.232 2.196 0.613 0.238 -1712 -1187 -344 27
C 0.928 0.002 0.311 0.954 -0.013 0.308 1418 157 -516 18
H -4.028 2.739 1.782 -4.057 2.742 1.785 -849 384 602 14
H -2.580 2.914 0.717 -2.578 2.902 0.688 -1 -161 -75 2
H -3.844 0.301 1.664 -3.876 0.295 1.673 -737 -654 578 16
H -1.461 1.011 -0.112 -1.446 0.985 -0.119 513 300 -389 1
H -4.192 -2.709 2.052 -4.161 -2.725 2.075 -337 -477 232 1
H -2.396 -3.410 -0.599 -2.352 -3.384 -0.623 1699 -18 -2279 64
H 0.779 -1.368 -2.774 0.815 -1.364 -2.783 356 150 -3 7
H 3.010 -0.197 -2.967 3.016 -0.203 -2.944 221 -14 -64 0
H 4.872 1.217 0.786 4.839 1.194 0.824 69 -688 1024 26
H 5.624 2.241 -0.382 5.637 2.228 -0.381 399 210 -264 1
H 4.039 2.700 0.263 4.035 2.677 0.245 129 -409 -163 6
H 2.576 1.128 1.102 2.573 1.138 1.102 301 335 292 1
H 0.399 0.028 1.244 0.395 0.034 1.232 -205 106 201 0

Sum of the work: 387 meV. Energy above the relaxed shape: 380 meV

C=C/C=C/C(=O)COC:

19
positions, relaxed positions, forces, work
C -0.712 -2.155 -3.510 -0.799 -2.072 -3.616 -5719 1767 1547 240
C -0.167 -1.500 -2.471 -0.156 -1.513 -2.582 -1506 -2144 -3104 178
C -0.914 -0.810 -1.493 -0.845 -0.825 -1.511 562 -1466 -2036 49
C -0.261 -0.291 -0.521 -0.220 -0.260 -0.463 789 4359 5216 235
C -1.051 0.578 0.519 -1.000 0.424 0.586 -632 -2816 893 231
O -2.303 0.543 0.590 -2.213 0.511 0.564 3313 911 -203 137
C -0.138 1.118 1.795 -0.259 1.054 1.750 -4272 -6153 -1486 489
O 1.166 0.912 1.671 1.130 0.873 1.639 676 -601 -1619 25
C 1.846 1.539 2.699 1.812 1.464 2.723 1961 -20043 -219 716
H -0.220 -2.554 -4.303 -0.263 -2.580 -4.404 1614 -1223 -1805 72
H -1.899 -2.113 -3.639 -1.877 -2.029 -3.688 2568 -298 247 10
H 0.834 -1.650 -2.664 0.925 -1.564 -2.524 2723 801 1424 258
H -1.962 -0.759 -1.621 -1.927 -0.763 -1.558 -906 228 122 -12
H 0.822 -0.251 -0.264 0.855 -0.289 -0.361 -908 -527 -932 40
H -0.405 2.043 1.710 -0.519 2.118 1.770 -1418 6007 662 326
H -0.689 0.541 2.624 -0.646 0.603 2.671 1076 1032 -608 41
H 1.493 0.955 3.665 1.507 1.014 3.672 1377 878 -1272 31
H 1.619 2.314 2.858 1.621 2.540 2.765 -5231 19381 3060 2043
H 2.776 1.340 2.392 2.873 1.293 2.568 3935 -93 112 203

Sum of the work: 5311 meV. Energy above the relaxed shape: 4843 meV

FC(F)(F)O/C=C\CS:

14
positions, relaxed positions, forces, work
F 0.302 0.248 3.045 0.345 0.250 3.074 1496 19 1273 51
C -0.732 0.039 2.294 -0.704 0.094 2.265 1984 4173 -3833 198
F -1.455 -0.835 2.755 -1.479 -0.850 2.757 -2793 -3211 1536 59
F -1.385 1.253 2.264 -1.375 1.247 2.273 -14 -909 -21 3
O -0.331 -0.298 1.004 -0.338 -0.273 1.023 -1026 -340 1427 13
C 0.473 0.611 0.353 0.490 0.619 0.355 -542 -940 562 -8
C 0.865 0.296 -0.853 0.893 0.357 -0.882 2177 3741 -2217 177
C 0.447 -0.851 -1.597 0.502 -0.850 -1.662 3585 414 -4518 246
S -0.418 -0.429 -3.176 -0.468 -0.425 -3.144 -691 179 1272 38
H 0.738 1.457 0.905 0.764 1.507 0.903 391 1182 556 34
H 1.496 1.123 -1.459 1.521 1.094 -1.360 -1451 -2081 1670 95
H 1.376 -1.350 -2.064 1.384 -1.352 -2.059 -1141 568 884 -3
H -0.009 -1.557 -1.066 -0.047 -1.560 -1.054 -2225 -2705 2037 59
H -1.471 0.092 -2.487 -1.486 0.144 -2.489 250 -90 -627 -4

Sum of the work: 957 meV. Energy above the relaxed shape: 951 meV